## Isomers of C7H12O, computed (gas phase, 298.15 K, from a machine-learned potential, ±0.18 kcal/mol)

isomer: ΔH relative to the lowest isomer listed (kcal/mol)
- C=C[C@H]1CO[C@H](C)C1: 0.2
- C=C[C@H]1CO[C@@H](C)C1: 0.0